Tautomers (computed, isolated molecules, 298.15 K, ±1.7 kJ/mol)

tautomer A: tautomer B | ΔH (A to B) (kJ/mol) | ΔG (A to B) (kJ/mol)
- COC(S)=COC(C)=O: COC(=S)COC(C)=O | -65 | -61
- C=C(O)OCC(=S)OC: COC(=S)COC(C)=O | -112 | -114
- C=C(O)OC=C(S)OC: COC(=S)COC(C)=O | -173 | -171
- COC(S)=CS: COC(=S)CS | -52 | -52
- COC(S)C=S: COC(=S)CS | -72 | -71